**Conformers of C[C@@H]1CNC[C@@H](N)C[C@@H]1[C@@H](C)c1nccnn1, computed (isolated molecules, atoms numbered as in the SMILES, hydrogens last, ±0.1 kcal/mol)**

| conformer | shape | relative energy (kcal/mol) |
| --- | --- | --- |
| 1 | C5-C6-N7-H28 170°; C8-C9-C10-C11 63°; C9-C10-C12-N13 126° | 0.00 |
| 2 | C5-C6-N7-H28 160°; C8-C9-C10-C11 -35°; C9-C10-C12-N13 -48° | 1.47 |
| 3 | C5-C6-N7-H28 67°; C8-C9-C10-C11 50°; C9-C10-C12-N13 119° | 1.70 |
| 4 | C5-C6-N7-H28 58°; C8-C9-C10-C11 64°; C9-C10-C12-N13 -56° | 1.75 |
| 5 | C5-C6-N7-H28 -67°; C8-C9-C10-C11 55°; C9-C10-C12-N13 125° | 1.98 |